# Bond lengths and angles, computed (isolated molecules, atoms numbered as in the SMILES, hydrogens last)

## CC(=O)N[C@@H]1CCOC[C@H](C(F)(F)F)C1

bond: length (Å)
C1-C2: 1.508
C2=O3: 1.219
C2-N4: 1.360
N4-C5: 1.452
C5-C6: 1.522
C6-C7: 1.517
C7-O8: 1.417
O8-C9: 1.408
C9-C10: 1.539
C10-C11: 1.510
C11-F12: 1.343
C11-F13: 1.341
C11-F14: 1.335
C10-C15: 1.529
C15-C5: 1.532
C1-H16: 1.088
C1-H17: 1.088
C1-H18: 1.087
N4-H19: 1.004
C5-H20: 1.093
C6-H21: 1.092
C6-H22: 1.094
C7-H23: 1.089
C7-H24: 1.095
C9-H25: 1.089
C9-H26: 1.093
C10-H27: 1.092
C15-H28: 1.091
C15-H29: 1.090

angle: value (degrees)
C1-C2-O3: 122.2
C1-C2-N4: 115.8
O3-C2-N4: 121.9
C2-N4-C5: 121.5
N4-C5-C6: 108.3
N4-C5-C15: 110.4
C6-C5-C15: 114.8
C5-C6-C7: 114.3
C6-C7-O8: 110.5
C7-O8-C9: 114.7
O8-C9-C10: 113.7
C9-C10-C11: 108.7
C9-C10-C15: 113.7
C11-C10-C15: 110.5

## CO[C@@]1(NC(=O)c2ccc3ccncc3c2)CN[C@@H]2CCS[C@@H]21

bond: length (Å)
C1-O2: 1.419
O2-C3: 1.407
C3-N4: 1.447
N4-C5: 1.360
C5=O6: 1.221
C5-C7: 1.503
C7:C8: 1.418
C8:C9: 1.368
C9:C10: 1.417
C10:C11: 1.413
C11:C12: 1.370
C12:N13: 1.361
N13:C14: 1.312
C14:C15: 1.418
C15:C16: 1.414
C3-C17: 1.541
C17-N18: 1.456
N18-C19: 1.466
C19-C20: 1.523
C20-C21: 1.524
C21-S22: 1.814
S22-C23: 1.813
C23-C3: 1.556
C16:C7: 1.375
C23-C19: 1.560
C15:C10: 1.412
C1-H24: 1.086
C1-H25: 1.090
C1-H26: 1.090
N4-H27: 1.010
C8-H28: 1.080
C9-H29: 1.082
C11-H30: 1.081
C12-H31: 1.081
C14-H32: 1.085
C16-H33: 1.083
C17-H34: 1.083
C17-H35: 1.092
N18-H36: 1.015
C19-H37: 1.090
C20-H38: 1.089
C20-H39: 1.091
C21-H40: 1.087
C21-H41: 1.091
C23-H42: 1.087

angle: value (degrees)
C1-O2-C3: 114.7
O2-C3-N4: 112.3
O2-C3-C17: 114.6
O2-C3-C23: 106.1
N4-C3-C17: 112.1
N4-C3-C23: 109.4
C17-C3-C23: 101.3
C3-N4-C5: 128.8
N4-C5-O6: 124.7
N4-C5-C7: 114.9
O6-C5-C7: 120.4
C5-C7-C8: 116.5
C5-C7-C16: 123.9
C8-C7-C16: 119.6

## CO[C@@]1(NC(=O)c2ccc3ccncc3c2)CN[C@@H]2CCS[C@H]21

bond: length (Å)
C1-O2: 1.419
O2-C3: 1.401
C3-N4: 1.463
N4-C5: 1.360
C5=O6: 1.223
C5-C7: 1.496
C7:C8: 1.418
C8:C9: 1.368
C9:C10: 1.417
C10:C11: 1.413
C11:C12: 1.370
C12:N13: 1.361
N13:C14: 1.311
C14:C15: 1.418
C15:C16: 1.414
C3-C17: 1.576
C17-N18: 1.471
N18-C19: 1.457
C19-C20: 1.509
C20-C21: 1.541
C21-S22: 1.856
S22-C23: 1.800
C23-C3: 1.529
C16:C7: 1.374
C23-C19: 1.518
C15:C10: 1.412
C1-H24: 1.091
C1-H25: 1.090
C1-H26: 1.085
N4-H27: 1.008
C8-H28: 1.080
C9-H29: 1.082
C11-H30: 1.081
C12-H31: 1.081
C14-H32: 1.085
C16-H33: 1.083
C17-H34: 1.085
C17-H35: 1.089
N18-H36: 1.016
C19-H37: 1.096
C20-H38: 1.092
C20-H39: 1.089
C21-H40: 1.088
C21-H41: 1.086
C23-H42: 1.092

angle: value (degrees)
C1-O2-C3: 115.6
O2-C3-N4: 106.9
O2-C3-C17: 113.4
O2-C3-C23: 109.4
N4-C3-C17: 113.1
N4-C3-C23: 112.9
C17-C3-C23: 101.1
C3-N4-C5: 123.4
N4-C5-O6: 123.1
N4-C5-C7: 115.8
O6-C5-C7: 121.1
C5-C7-C8: 117.1
C5-C7-C16: 123.0
C8-C7-C16: 119.8

## CO[C@@]1(NC(=O)c2ccc3ccncc3c2)CN[C@H]2CCS[C@@H]21

bond: length (Å)
C1-O2: 1.414
O2-C3: 1.404
C3-N4: 1.443
N4-C5: 1.362
C5=O6: 1.218
C5-C7: 1.500
C7:C8: 1.418
C8:C9: 1.368
C9:C10: 1.417
C10:C11: 1.413
C11:C12: 1.370
C12:N13: 1.361
N13:C14: 1.312
C14:C15: 1.418
C15:C16: 1.414
C3-C17: 1.570
C17-N18: 1.482
N18-C19: 1.452
C19-C20: 1.509
C20-C21: 1.537
C21-S22: 1.855
S22-C23: 1.804
C23-C3: 1.537
C16:C7: 1.374
C23-C19: 1.520
C15:C10: 1.412
C1-H24: 1.085
C1-H25: 1.091
C1-H26: 1.095
N4-H27: 1.007
C8-H28: 1.080
C9-H29: 1.082
C11-H30: 1.081
C12-H31: 1.081
C14-H32: 1.085
C16-H33: 1.084
C17-H34: 1.085
C17-H35: 1.086
N18-H36: 1.015
C19-H37: 1.097
C20-H38: 1.089
C20-H39: 1.092
C21-H40: 1.086
C21-H41: 1.088
C23-H42: 1.092

angle: value (degrees)
C1-O2-C3: 114.1
O2-C3-N4: 113.0
O2-C3-C17: 107.5
O2-C3-C23: 113.0
N4-C3-C17: 112.7
N4-C3-C23: 108.8
C17-C3-C23: 101.2
C3-N4-C5: 123.7
N4-C5-O6: 122.9
N4-C5-C7: 115.7
O6-C5-C7: 121.3
C5-C7-C8: 116.7
C5-C7-C16: 123.6
C8-C7-C16: 119.7

## CO[C@@]1(NC(=O)c2ccc3ccncc3c2)CN[C@H]2CCS[C@H]21

bond: length (Å)
C1-O2: 1.413
O2-C3: 1.393
C3-N4: 1.458
N4-C5: 1.370
C5=O6: 1.215
C5-C7: 1.501
C7:C8: 1.418
C8:C9: 1.371
C9:C10: 1.415
C10:C11: 1.414
C11:C12: 1.369
C12:N13: 1.362
N13:C14: 1.311
C14:C15: 1.420
C15:C16: 1.411
C3-C17: 1.526
C17-N18: 1.462
N18-C19: 1.477
C19-C20: 1.522
C20-C21: 1.518
C21-S22: 1.817
S22-C23: 1.818
C23-C3: 1.545
C16:C7: 1.374
C23-C19: 1.549
C15:C10: 1.413
C1-H24: 1.093
C1-H25: 1.085
C1-H26: 1.094
N4-H27: 1.005
C8-H28: 1.082
C9-H29: 1.082
C11-H30: 1.081
C12-H31: 1.081
C14-H32: 1.085
C16-H33: 1.082
C17-H34: 1.084
C17-H35: 1.090
N18-H36: 1.009
C19-H37: 1.091
C20-H38: 1.089
C20-H39: 1.091
C21-H40: 1.087
C21-H41: 1.089
C23-H42: 1.091

angle: value (degrees)
C1-O2-C3: 115.1
O2-C3-N4: 112.7
O2-C3-C17: 109.0
O2-C3-C23: 116.4
N4-C3-C17: 111.5
N4-C3-C23: 105.4
C17-C3-C23: 101.2
C3-N4-C5: 124.2
N4-C5-O6: 123.6
N4-C5-C7: 115.1
O6-C5-C7: 121.4
C5-C7-C8: 123.3
C5-C7-C16: 117.2
C8-C7-C16: 119.6

## Fc1ccc([C@@H](Cl)CCc2cccs2)cc1

bond: length (Å)
F1-C2: 1.343
C2:C3: 1.381
C3:C4: 1.392
C4:C5: 1.391
C5-C6: 1.501
C6-Cl7: 1.804
C6-C8: 1.523
C8-C9: 1.531
C9-C10: 1.498
C10:C11: 1.367
C11:C12: 1.424
C12:C13: 1.364
C13:S14: 1.714
C5:C15: 1.396
C15:C16: 1.387
C16:C2: 1.385
S14:C10: 1.724
C3-H17: 1.080
C4-H18: 1.082
C6-H19: 1.088
C8-H20: 1.091
C8-H21: 1.091
C9-H22: 1.091
C9-H23: 1.091
C11-H24: 1.080
C12-H25: 1.079
C13-H26: 1.076
C15-H27: 1.082
C16-H28: 1.080

angle: value (degrees)
F1-C2-C3: 118.9
F1-C2-C16: 118.7
C3-C2-C16: 122.3
C2-C3-C4: 118.3
C3-C4-C5: 121.0
C4-C5-C6: 119.8
C4-C5-C15: 119.1
C6-C5-C15: 121.1
C5-C6-Cl7: 110.3
C5-C6-C8: 113.6
Cl7-C6-C8: 108.3
C6-C8-C9: 112.4
C8-C9-C10: 113.7
C9-C10-C11: 127.9